Calculated conformers (gas phase, atoms numbered as in the SMILES, hydrogens last, machine-learned potential, ±0.4 kJ/mol):

CS(=O)(=O)/C=C\C=N\S:

{"conformer": "1", "shape": "C1-S2-C5-C6 -108°; C5-C6-C7-N8 179°; C7-N8-S9-H16 180°", "energy_above_the_lowest_kj_per_mol": 0.0}
{"conformer": "2", "shape": "C1-S2-C5-C6 180°; C5-C6-C7-N8 180°; C7-N8-S9-H16 180°", "energy_above_the_lowest_kj_per_mol": 7.6}
{"conformer": "3", "shape": "C1-S2-C5-C6 -85°; C5-C6-C7-N8 39°; C7-N8-S9-H16 -179°", "energy_above_the_lowest_kj_per_mol": 19.4}

O=C(C=C(O)O)C[N+](=O)[O-]:

{"conformer": "1", "shape": "O1-C2-C3-C4 0°; C3-C4-O5-H12 0°; C3-C4-O6-H13 180°; O1-C2-C7-N8 -179°; C2-C7-N8-O9 -87°; hydrogen bond O5-H···O1 1.52 Å", "energy_above_the_lowest_kj_per_mol": 0.0}
{"conformer": "2", "shape": "O1-C2-C3-C4 0°; C3-C4-O5-H12 -180°; C3-C4-O6-H13 0°; O1-C2-C7-N8 172°; C2-C7-N8-O9 -92°; hydrogen bond O6-H···O1 1.52 Å", "energy_above_the_lowest_kj_per_mol": 0.1}
{"conformer": "3", "shape": "O1-C2-C3-C4 0°; C3-C4-O5-H12 0°; C3-C4-O6-H13 0°; O1-C2-C7-N8 -180°; C2-C7-N8-O9 88°; hydrogen bond O6-H···O1 1.57 Å", "energy_above_the_lowest_kj_per_mol": 7.3}

O=C1O[C@H](S)C[C@H]1C(F)(F)F:

{"conformer": "1", "shape": "O3-C4-S5-H13 57°; C6-C7-C8-F9 -175°", "energy_above_the_lowest_kj_per_mol": 0.0}
{"conformer": "2", "shape": "O3-C4-S5-H13 73°; C6-C7-C8-F9 -63°", "energy_above_the_lowest_kj_per_mol": 2.6}
{"conformer": "3", "shape": "O3-C4-S5-H13 -177°; C6-C7-C8-F9 -56°", "energy_above_the_lowest_kj_per_mol": 7.9}
{"conformer": "4", "shape": "O3-C4-S5-H13 172°; C6-C7-C8-F9 177°", "energy_above_the_lowest_kj_per_mol": 13.8}

O=C1O[C@H](S)C[C@@H]1C(F)(F)F:

{"conformer": "1", "shape": "O3-C4-S5-H13 73°; C6-C7-C8-F9 56°", "energy_above_the_lowest_kj_per_mol": 0.0}
{"conformer": "2", "shape": "O3-C4-S5-H13 -71°; C6-C7-C8-F9 176°", "energy_above_the_lowest_kj_per_mol": 1.2}
{"conformer": "3", "shape": "O3-C4-S5-H13 66°; C6-C7-C8-F9 59°", "energy_above_the_lowest_kj_per_mol": 4.2}
{"conformer": "4", "shape": "O3-C4-S5-H13 -74°; C6-C7-C8-F9 179°", "energy_above_the_lowest_kj_per_mol": 4.3}
{"conformer": "5", "shape": "O3-C4-S5-H13 172°; C6-C7-C8-F9 175°", "energy_above_the_lowest_kj_per_mol": 11.1}

COc1cscc1CCc1c(N)cnnc1CN:

{"conformer": "1", "shape": "C1-O2-C3-C4 11°; C6-C7-C8-C9 -90°; C7-C8-C9-C10 -66°; C8-C9-C10-C11 -79°; C10-C11-N12-H28 27°", "energy_above_the_lowest_kj_per_mol": 0.0}
{"conformer": "2", "shape": "C1-O2-C3-C4 -1°; C6-C7-C8-C9 105°; C7-C8-C9-C10 163°; C8-C9-C10-C11 -82°; C10-C11-N12-H28 164°", "energy_above_the_lowest_kj_per_mol": 1.3}
{"conformer": "3", "shape": "C1-O2-C3-C4 0°; C6-C7-C8-C9 107°; C7-C8-C9-C10 163°; C8-C9-C10-C11 -84°; C10-C11-N12-H28 24°", "energy_above_the_lowest_kj_per_mol": 3.2}
{"conformer": "4", "shape": "C1-O2-C3-C4 10°; C6-C7-C8-C9 -91°; C7-C8-C9-C10 -65°; C8-C9-C10-C11 -80°; C10-C11-N12-H28 29°", "energy_above_the_lowest_kj_per_mol": 4.2}
{"conformer": "5", "shape": "C1-O2-C3-C4 0°; C6-C7-C8-C9 111°; C7-C8-C9-C10 172°; C8-C9-C10-C11 90°; C10-C11-N12-H28 -28°", "energy_above_the_lowest_kj_per_mol": 8.0}

CO/C(C)=N\Cc1ccc(F)cc1:

{"conformer": "1", "shape": "C1-O2-C3-C4 6°; C3-N5-C6-C7 177°; N5-C6-C7-C8 7°", "energy_above_the_lowest_kj_per_mol": 0.0}
{"conformer": "2", "shape": "C1-O2-C3-C4 1°; C3-N5-C6-C7 -84°; N5-C6-C7-C8 -62°", "energy_above_the_lowest_kj_per_mol": 1.3}
{"conformer": "3", "shape": "C1-O2-C3-C4 8°; C3-N5-C6-C7 -86°; N5-C6-C7-C8 103°", "energy_above_the_lowest_kj_per_mol": 1.3}
{"conformer": "4", "shape": "C1-O2-C3-C4 -4°; C3-N5-C6-C7 -81°; N5-C6-C7-C8 122°", "energy_above_the_lowest_kj_per_mol": 1.4}